Enthalpies of isomers, calculated (gas phase, 298.15 K):

C7H10N2O2 (±0.02 eV)

| isomer | ΔH relative to the lowest isomer listed (eV) |
| --- | --- |
| CC(C)c1nc(C(=O)O)c[nH]1 | 0.000 |
| CC(C)c1c[nH]c(C(=O)O)n1 | 0.006 |
| CC(C)c1nc(C(N)=O)co1 | 0.376 |
| CCc1c[nH]c(OC(C)=O)n1 | 0.544 |
| CCc1nc(OC(C)=O)c[nH]1 | 0.565 |
| CC(C)c1coc(C(N)=O)n1 | 0.578 |
| CCc1nc(C(=O)OC)c[nH]1 | 0.593 |
| CCc1c[nH]c(C(=O)OC)n1 | 0.598 |
| CCc1cc(C(=O)OC)[nH]n1 | 1.069 |
| CCc1cc(OC(C)=O)n[nH]1 | 1.159 |
| CC(=O)c1coc(N(C)C)n1 | 1.502 |
| CC(=O)c1nc(N(C)C)co1 | 1.790 |

C4H9BrN2O (±0.016 eV)

| isomer | ΔH relative to the lowest isomer listed (eV) |
| --- | --- |
| NC(=O)C[C@@H](N)CBr | 0.000 |
| CCNC(=O)NCBr | 0.022 |
| NC[C@@H](Br)CC(N)=O | 0.085 |
| CC(=O)N[C@@H](N)CBr | 0.112 |
| NCC[C@@H](Br)C(N)=O | 0.160 |
| CC(=O)NCNCBr | 0.241 |
| NCCC(=O)NCBr | 0.290 |
| NCCNC(=O)CBr | 0.393 |
| CN(CBr)C(=O)CN | 0.633 |
| CN(CN)C(=O)CBr | 0.710 |
| NCCN(C=O)CBr | 0.753 |
| CN(C)C[C@@H](Br)N=O | 3.632 |

C11H13NOS (±0.01 eV)

| isomer | ΔH relative to the lowest isomer listed (eV) |
| --- | --- |
| C=C/C=C(\C(=O)N(C)C)c1cccs1 | 0.000 |
| C=C/C=C(/C(=O)N(C)C)c1cccs1 | 0.094 |

C8H16O2SSi (±0.02 eV)

| isomer | ΔH relative to the lowest isomer listed (eV) |
| --- | --- |
| CS/C(O)=C/C(=O)C[Si](C)(C)C | 0.000 |
| C[S@@](=O)/C=C/[C@H](C=O)[Si](C)(C)C | 1.610 |

C10H17N3OS2 (±0.011 eV)

| isomer | ΔH relative to the lowest isomer listed (eV) |
| --- | --- |
| NN[C@@H]1CN(C#C[C@@H]2COC[C@@H](S)C2)CS1 | 0.000 |
| NN[C@@H]1CN(C#C[C@@H]2COC[C@H](S)C2)CS1 | 0.020 |
| NN[C@@H]1CN(C#C[C@H]2COC[C@@H](S)C2)CS1 | 0.045 |
| NN[C@@H]1CN(C#C[C@H]2COC[C@H](S)C2)CS1 | 0.111 |

C9H9NO (±0.009 eV)

| isomer | ΔH relative to the lowest isomer listed (eV) |
| --- | --- |
| C=C/C=C(\C=C)C(=O)CC#N | 0.000 |
| C=C/C=C(/C=C)C(=O)CC#N | 0.033 |

C9H13NO2 (±0.01 eV)

| isomer | ΔH relative to the lowest isomer listed (eV) |
| --- | --- |
| N#C[C@@](O)(C[C@H]1CO1)C1CCC1 | 0.000 |
| N#C[C@@](O)(C[C@@H]1CO1)C1CCC1 | 0.070 |

C8H8F2S (±0.009 eV)

| isomer | ΔH relative to the lowest isomer listed (eV) |
| --- | --- |
| C/C(=C/C(F)F)c1cccs1 | 0.000 |
| C/C(=C\C(F)F)c1cccs1 | 0.056 |